**Bond strengths, computed (isolated molecules, 298.15 K, some bonds left out, ±0.5 kcal/mol)**

O=C1CC1c1ccc(C(F)(F)F)cc1:

bond,radicals formed,bond dissociation enthalpy (kcal/mol)
C-C,O=C1CC1c1cc[c]cc1 + F[C](F)F,110.5
C-F,O=C1CC1c1ccc([C](F)F)cc1 + fluorine atom ([F]),119.0
C-H,O=C1C[C]1c1ccc(C(F)(F)F)cc1 + hydrogen atom ([H]),89.5
C-H,O=C1CC1c1[c]cc(C(F)(F)F)cc1 + hydrogen atom ([H]),113.6
C-H,O=C1CC1c1c[c]c(C(F)(F)F)cc1 + hydrogen atom ([H]),114.1

O=C1CC1c1ccc(F)cc1:

bond,radicals formed,bond dissociation enthalpy (kcal/mol)
C-F,O=C1CC1c1cc[c]cc1 + fluorine atom ([F]),126.5
C-H,O=C1C[C]1c1ccc(F)cc1 + hydrogen atom ([H]),88.6
C-H,O=C1CC1c1[c]cc(F)cc1 + hydrogen atom ([H]),113.2
C-H,O=C1CC1c1c[c]c(F)cc1 + hydrogen atom ([H]),115.1

O=C1CC1c1ccccc1:

bond,radicals formed,bond dissociation enthalpy (kcal/mol)
C-H,O=C1C[C]1c1ccccc1 + hydrogen atom ([H]),88.7
C-H,O=C1CC1c1[c]cccc1 + hydrogen atom ([H]),113.0
C-H,O=C1CC1c1c[c]ccc1 + hydrogen atom ([H]),112.6
C-H,O=C1CC1c1cc[c]cc1 + hydrogen atom ([H]),112.9

O=C1CC1c1ccco1:

bond,radicals formed,bond dissociation enthalpy (kcal/mol)
C-H,O=C1C[C]1c1ccco1 + hydrogen atom ([H]),87.2
C-H,O=C1CC1c1[c]cco1 + hydrogen atom ([H]),120.7
C-H,O=C1CC1c1c[c]co1 + hydrogen atom ([H]),120.0
C-H,O=C1CC1c1cc[c]o1 + hydrogen atom ([H]),119.7